# Reaction thermochemistry (computed, isolated molecules, 298.15 K, from a machine-learned potential, ±2 kJ/mol)

reaction	type	ΔH (kJ/mol)
OCc1c[nH]c(Cl)n1 + Br -> OCc1c[nH]c(Br)n1 + Cl	reverse of the exchange of bromine for chlorine	-3.2
CC(=O)NC(Cl)[N+](=O)[O-] + Cl -> CC(=O)NC[N+](=O)[O-] + ClCl	reverse of the chlorination of a saturated carbon	98.9
NCCCc1cccc(-c2ccccc2Cl)c1 + Cl -> NCCCc1cccc(-c2ccccc2)c1 + ClCl	reverse of the chlorination of the aromatic ring	115.7
CC(C)(C)C(Cl)CO + Cl -> CC(C)(C)CCO + ClCl	reverse of the chlorination of a saturated carbon	135.9